# Bond lengths and angles, calculated (isolated molecules, atoms numbered as in the SMILES, hydrogens last)

## [SiH3]C/N=C\Oc1ccccc1

bond	length (Å)
Si1-C2	1.882
C2-N3	1.455
N3=C4	1.259
C4-O5	1.370
O5-C6	1.380
C6:C7	1.389
C7:C8	1.392
C8:C9	1.389
C9:C10	1.392
C10:C11	1.389
C11:C6	1.389

angle	value (degrees)
Si1-C2-N3	109.4
C2-N3-C4	118.5
N3-C4-O5	123.5
C4-O5-C6	116.9
O5-C6-C7	121.6
O5-C6-C11	117.2
C7-C6-C11	121.2
C6-C7-C8	119.1
C7-C8-C9	120.5
C8-C9-C10	119.7
C9-C10-C11	120.4
C10-C11-C6	119.2

## [SiH3]C/N=C\c1cccs1

bond	length (Å)
Si1-C2	1.884
C2-N3	1.446
N3=C4	1.277
C4-C5	1.467
C5:C6	1.377
C6:C7	1.417
C7:C8	1.367
C8:S9	1.704
S9:C5	1.727

angle	value (degrees)
Si1-C2-N3	109.4
C2-N3-C4	121.5
N3-C4-C5	130.4
C4-C5-C6	132.9
C4-C5-S9	116.8
C6-C5-S9	110.2
C5-C6-C7	113.0
C6-C7-C8	112.5
C7-C8-S9	111.7
C8-S9-C5	92.5

## C#C/C=N\N

bond	length (Å)
C1#C2	1.209
C2-C3	1.427
C3=N4	1.289
N4-N5	1.357

angle	value (degrees)
C1-C2-C3	177.1
C2-C3-N4	123.7
C3-N4-N5	117.6

## CC(=O)C/C=N/N

bond	length (Å)
C1-C2	1.506
C2=O3	1.211
C2-C4	1.517
C4-C5	1.490
C5=N6	1.274
N6-N7	1.385

angle	value (degrees)
C1-C2-O3	122.2
C1-C2-C4	115.9
O3-C2-C4	121.9
C2-C4-C5	113.1
C4-C5-N6	119.6
C5-N6-N7	116.6

## CC(=O)C/C=N\N

bond	length (Å)
C1-C2	1.502
C2=O3	1.215
C2-C4	1.517
C4-C5	1.509
C5=N6	1.280
N6-N7	1.375

angle	value (degrees)
C1-C2-O3	122.2
C1-C2-C4	117.0
O3-C2-C4	120.8
C2-C4-C5	109.4
C4-C5-N6	125.1
C5-N6-N7	117.5